**Proton affinities of CC(=O)NCC=NCN, calculated (gas phase, 298.15 K, machine-learned potential, ±0.5 kcal/mol)**

ion formed: atom, proton affinity (kcal/mol)
CC(=O)NCC=[NH+]CN: N, 232.0
CC(=O)NCC=NC[NH3+]: N, 229.3